# C60 fullerenes with a closed shell (from a machine-learned potential, ±0.17 eV), computed

cage,pairs of pentagons that share an edge,roundness (shortest over longest axis),energy above the lowest C60 cage with a closed shell (eV)
C60 no. 599,9,0.71,8.19
C60 no. 328,11,0.59,10.43
C60 no. 770,7,0.75,6.39
C60 no. 308,10,0.59,10.47
C60 no. 350,8,0.65,8.55
C60 no. 1190,8,0.63,8.76
C60 no. 807,8,0.76,8.21
C60 no. 739,8,0.68,8.00
C60 no. 1068,8,0.82,7.84
C60 no. 484,9,0.61,8.94
C60 no. 20,13,0.55,12.17
C60 no. 1133,8,0.64,7.62
C60 no. 715,8,0.70,7.06
C60 no. 1277,7,0.70,7.45
C60 no. 154,11,0.60,10.48
C60 no. 1506,6,0.73,6.13
C60 no. 1000,9,0.72,8.95
C60 no. 463,10,0.59,10.42
C60 no. 1135,8,0.67,7.90
C60 no. 1531,6,0.79,6.10
C60 no. 987,10,0.62,12.33
C60 no. 1792,5,0.87,4.74
C60 no. 1801,5,0.87,4.55
C60 no. 1602,7,0.71,7.05
C60 no. 1651,7,0.73,7.23
C60 no. 1359,7,0.83,6.73
C60 no. 1666,6,0.79,6.16
C60 no. 1708,7,0.82,6.95
C60 no. 1659,6,0.80,6.33
C60 no. 558,7,0.69,6.38

# Isomers of C52 with a closed shell (machine-learned potential, ±17 kJ/mol)

cage: C52 no. 327, C52 no. 333, C52 no. 282, C52 no. 426, C52 no. 252, C52 no. 416, C52 no. 398, C52 no. 432, C52 no. 372, C52 no. 269, C52 no. 254, C52 no. 361, C52 no. 374, C52 no. 309, C52 no. 389, C52 no. 221, C52 no. 396, C52 no. 320, C52 no. 246, C52 no. 334, C52 no. 370, C52 no. 356, C52 no. 242, C52 no. 253, C52 no. 216, C52 no. 76, C52 no. 71, C52 no. 50, C52 no. 186, C52 no. 105
pairs of pentagons that share an edge: 6, 6, 7, 7, 7, 7, 7, 8, 8, 8, 8, 8, 8, 8, 8, 9, 8, 8, 9, 8, 8, 9, 9, 9, 11, 11, 11, 12, 12, 13
roundness (shortest over longest axis): 0.78, 0.74, 0.80, 0.82, 0.76, 0.80, 0.77, 0.78, 0.79, 0.85, 0.75, 0.76, 0.78, 0.76, 0.70, 0.76, 0.79, 0.72, 0.73, 0.69, 0.71, 0.74, 0.65, 0.70, 0.73, 0.69, 0.66, 0.62, 0.66, 0.63
energy above the lowest C52 cage with a closed shell (kJ/mol): 77, 90, 169, 172, 189, 210, 210, 226, 242, 252, 264, 282, 285, 290, 293, 306, 306, 322, 345, 354, 365, 378, 390, 434, 471, 555, 602, 621, 627, 721

# Isomers of C54 with a closed shell (from a machine-learned potential, ±0.17 eV)

cage,pairs of pentagons that share an edge,roundness (shortest over longest axis),energy above the lowest C54 cage with a closed shell (eV)
C54 no. 417,6,0.74,1.82
C54 no. 450,7,0.80,2.51
C54 no. 401,8,0.73,3.95
C54 no. 106,10,0.72,4.99